Vibrations, calculated (isolated molecules, harmonic)

C=CCC=C=CC(F)F, C7H8F2

Harmonic vibrations (cm^-1): 34, 43, 85, 102, 171, 186, 321, 385, 428, 456, 506, 550, 612, 659, 766, 880, 906, 942, 954, 1013, 1027, 1083, 1086, 1122, 1145, 1161, 1243, 1278, 1311, 1325, 1376, 1388, 1457, 1482, 1486, 1692, 2034, 3042, 3094, 3116, 3144, 3153, 3157, 3176, 3239
Zero-point energy: 82.7 kcal/mol
Entropy at 298.15 K (vibrations below 60 cm^-1 counted as 60): 413.0 J/(mol K)
Rotational constants (GHz): 4.221, 0.531, 0.515

C=CCC=C=CSC, C7H10S

Harmonic vibrations (cm^-1): 52, 63, 94, 140, 174, 201, 231, 284, 331, 468, 529, 559, 590, 721, 741, 779, 871, 908, 933, 943, 979, 993, 1018, 1034, 1091, 1142, 1220, 1268, 1325, 1344, 1358, 1431, 1451, 1468, 1477, 1484, 1690, 2008, 3025, 3045, 3070, 3130, 3134, 3146, 3154, 3156, 3172, 3242
Zero-point energy: 92.4 kcal/mol
Entropy at 298.15 K (vibrations below 60 cm^-1 counted as 60): 412.3 J/(mol K)
Rotational constants (GHz): 3.135, 0.877, 0.728

C=CCC=C=Cc1ccc([N+](=O)[O-])cc1, C12H11NO2

Harmonic vibrations (cm^-1): 26, 30, 54, 59, 92, 112, 165, 198, 226, 275, 319, 333, 365, 418, 486, 490, 526, 541, 570, 600, 638, 682, 696, 746, 788, 821, 849, 873, 875, 890, 915, 936, 945, 985, 999, 1018, 1033, 1033, 1086, 1122, 1133, 1140, 1198, 1218, 1224, 1294, 1324, 1327, 1342, 1362, 1384, 1426, 1452, 1473, 1480, 1536, 1582, 1646, 1651, 1691, 2013, 3028, 3073, 3138, 3148, 3151, 3158, 3189, 3189, 3234, 3235, 3241
Zero-point energy: 126.5 kcal/mol
Entropy at 298.15 K (vibrations below 60 cm^-1 counted as 60): 498.6 J/(mol K)
Rotational constants (GHz): 1.338, 0.249, 0.214